Reaction energies, computed (isolated molecules, 298.15 K, from a machine-learned potential, ±3 kJ/mol):

reaction: type | heat of reaction (kJ/mol)
CC(=O)N1CCC(C(C)C)C1 + ClCl (chlorine) -> CC(=O)N1CCC(C(C)CCl)C1 + Cl (hydrogen chloride): chlorination of a saturated carbon | -120.4
CC(=O)N1CCC(C(C)C)C1 + C (methane) -> CC (ethane) + CC(C)C1CCN(C=O)C1: exchange of groups with methane | 35.2
CC(=O)N1CCC(C(C)C)C1 + ClCl (chlorine) -> CC(=O)N1CC(C(C)C)CC1Cl + Cl (hydrogen chloride): chlorination of a saturated carbon | -142.2
CC(=O)N1CCC(C(F)(F)F)C1 + C (methane) -> CC (ethane) + O=CN1CCC(C(F)(F)F)C1: exchange of groups with methane | 36.4
CC(=O)N1CCC(C(F)(F)F)C1 + ClCl (chlorine) -> CC(=O)N1CCC(Cl)(C(F)(F)F)C1 + Cl (hydrogen chloride): chlorination of a saturated carbon | -112.2
CC(=O)N1CCC(C(F)(F)F)C1 + ClCl (chlorine) -> O=C(CCl)N1CCC(C(F)(F)F)C1 + Cl (hydrogen chloride): chlorination of a saturated carbon | -102.9